# Bond lengths and angles (calculated, isolated molecules, atoms numbered as in the SMILES, hydrogens last)

## OB(O)[C@H]1N[C@@H]1c1ccc(C(F)(F)F)cc1

| bond | length (Å) |
| --- | --- |
| O1-B2 | 1.358 |
| B2-O3 | 1.358 |
| B2-C4 | 1.565 |
| C4-N5 | 1.485 |
| N5-C6 | 1.463 |
| C6-C7 | 1.484 |
| C7:C8 | 1.394 |
| C8:C9 | 1.389 |
| C9:C10 | 1.388 |
| C10-C11 | 1.499 |
| C11-F12 | 1.337 |
| C11-F13 | 1.342 |
| C11-F14 | 1.338 |
| C10:C15 | 1.392 |
| C15:C16 | 1.386 |
| C6-C4 | 1.499 |
| C16:C7 | 1.397 |

| angle | value (degrees) |
| --- | --- |
| O1-B2-O3 | 121.1 |
| O1-B2-C4 | 118.9 |
| O3-B2-C4 | 120.0 |
| B2-C4-N5 | 112.8 |
| B2-C4-C6 | 118.7 |
| N5-C4-C6 | 58.7 |
| C4-N5-C6 | 61.1 |
| N5-C6-C7 | 120.6 |
| N5-C6-C4 | 60.2 |
| C7-C6-C4 | 120.5 |
| C6-C7-C8 | 119.2 |
| C6-C7-C16 | 122.1 |
| C8-C7-C16 | 118.7 |
| C7-C8-C9 | 120.9 |

## OB(O)[C@H]1N[C@H]1c1ccc(F)cc1

| bond | length (Å) |
| --- | --- |
| O1-B2 | 1.360 |
| B2-O3 | 1.357 |
| B2-C4 | 1.567 |
| C4-N5 | 1.491 |
| N5-C6 | 1.459 |
| C6-C7 | 1.491 |
| C7:C8 | 1.392 |
| C8:C9 | 1.391 |
| C9:C10 | 1.382 |
| C10-F11 | 1.344 |
| C10:C12 | 1.383 |
| C12:C13 | 1.389 |
| C6-C4 | 1.496 |
| C13:C7 | 1.395 |

| angle | value (degrees) |
| --- | --- |
| O1-B2-O3 | 120.7 |
| O1-B2-C4 | 119.3 |
| O3-B2-C4 | 120.0 |
| B2-C4-N5 | 113.4 |
| B2-C4-C6 | 119.4 |
| N5-C4-C6 | 58.5 |
| C4-N5-C6 | 60.9 |
| N5-C6-C7 | 117.2 |
| N5-C6-C4 | 60.6 |
| C7-C6-C4 | 121.6 |
| C6-C7-C8 | 121.0 |
| C6-C7-C13 | 119.8 |
| C8-C7-C13 | 119.2 |
| C7-C8-C9 | 120.7 |